Calculated enthalpies of homolysis (gas phase, 298.15 K, some bonds left out, from a machine-learned potential, ±0.6 kcal/mol):

**O=C(C=CCc1ccccc1)CBr**

| bond | radicals formed | enthalpy of homolysis (kcal/mol) |
| --- | --- | --- |
| C-C | O=[C]CBr + [CH]=CCc1ccccc1 | 97.2 |
| C-C | [CH]=CC(=O)CBr + [CH2]c1ccccc1 (benzyl radical) | 90.6 |
| C-C | [CH2]C=CC(=O)CBr + [c]1ccccc1 (phenyl radical) | 85.7 |
| C-C | O=[C]C=CCc1ccccc1 + [CH2]Br | 81.1 |
| C-Br | [CH2]C(=O)C=CCc1ccccc1 + [Br] (bromine atom) | 62.6 |
| C-H | O=C([C]=CCc1ccccc1)CBr + [H] (hydrogen atom) | 109.4 |
| C-H | O=C(C=[C]Cc1ccccc1)CBr + [H] (hydrogen atom) | 108.0 |
| C-H | O=C(C=C[CH]c1ccccc1)CBr + [H] (hydrogen atom) | 79.4 |
| C-H | O=C(C=CCc1[c]cccc1)CBr + [H] (hydrogen atom) | 112.8 |
| C-H | O=C(C=CCc1c[c]ccc1)CBr + [H] (hydrogen atom) | 112.8 |
| C-H | O=C(C=CCc1cc[c]cc1)CBr + [H] (hydrogen atom) | 113.0 |
| C-H | O=C([CH]Br)C=CCc1ccccc1 + [H] (hydrogen atom) | 93.1 |

**O=[N+]([O-])c1ccc(C2NC2OC(F)(F)F)cc1**

| bond | radicals formed | enthalpy of homolysis (kcal/mol) |
| --- | --- | --- |
| C-C | O=[N+]([O-])c1cc[c]cc1 + FC(F)(F)OC1[CH]N1 | 110.5 |
| C-O | O=[N+]([O-])c1ccc(C2[CH]N2)cc1 + [O]C(F)(F)F | 104.8 |
| C-F | O=[N+]([O-])c1ccc(C2NC2O[C](F)F)cc1 + [F] (fluorine atom) | 128.2 |
| C-H | O=[N+]([O-])c1[c]cc(C2NC2OC(F)(F)F)cc1 + [H] (hydrogen atom) | 115.7 |
| C-H | O=[N+]([O-])c1c[c]c(C2NC2OC(F)(F)F)cc1 + [H] (hydrogen atom) | 113.7 |
| C-H | O=[N+]([O-])c1ccc([C]2NC2OC(F)(F)F)cc1 + [H] (hydrogen atom) | 96.7 |
| N-H | O=[N+]([O-])c1ccc(C2[N]C2OC(F)(F)F)cc1 + [H] (hydrogen atom) | 99.7 |
| C-H | O=[N+]([O-])c1ccc(C2N[C]2OC(F)(F)F)cc1 + [H] (hydrogen atom) | 104.8 |

**COC(=O)NCCc1ccccc1**

| bond | radicals formed | enthalpy of homolysis (kcal/mol) |
| --- | --- | --- |
| C-O | [CH3] (methyl radical) + [O]C(=O)NCCc1ccccc1 | 87.3 |
| C-O | C[O] (methoxy radical) + O=[C]NCCc1ccccc1 | 99.6 |
| C-N | CO[C]=O + [NH]CCc1ccccc1 | 102.8 |
| C-N | COC([NH])=O + [CH2]Cc1ccccc1 | 97.9 |
| C-C | [CH2]NC(=O)OC + [CH2]c1ccccc1 (benzyl radical) | 72.8 |
| C-C | [CH2]CNC(=O)OC + [c]1ccccc1 (phenyl radical) | 104.6 |
| C-H | [CH2]OC(=O)NCCc1ccccc1 + [H] (hydrogen atom) | 99.0 |
| N-H | COC(=O)[N]CCc1ccccc1 + [H] (hydrogen atom) | 108.9 |
| C-H | COC(=O)N[CH]Cc1ccccc1 + [H] (hydrogen atom) | 94.0 |
| C-H | COC(=O)NC[CH]c1ccccc1 + [H] (hydrogen atom) | 91.9 |
| C-H | COC(=O)NCCc1[c]cccc1 + [H] (hydrogen atom) | 112.4 |
| C-H | COC(=O)NCCc1c[c]ccc1 + [H] (hydrogen atom) | 112.5 |
| C-H | COC(=O)NCCc1cc[c]cc1 + [H] (hydrogen atom) | 112.9 |